Calculated bond lengths and angles (gas phase, atoms numbered as in the SMILES, hydrogens last)

O=C(O)C/C=C/C=C/C=C/[N+](=O)[O-]

bond	length (Å)
O1=C2	1.201
C2-O3	1.348
C2-C4	1.508
C4-C5	1.491
C5=C6	1.340
C6-C7	1.445
C7=C8	1.348
C8-C9	1.441
C9=C10	1.337
C10-N11	1.448
N11=O12	1.226
N11-O13	1.223
O3-H14	0.966
C4-H15	1.094
C4-H16	1.089
C5-H17	1.083
C6-H18	1.085
C7-H19	1.085
C8-H20	1.084
C9-H21	1.083
C10-H22	1.077

angle	value (degrees)
O1-C2-O3	123.0
O1-C2-C4	125.8
O3-C2-C4	111.1
C2-C4-C5	112.4
C4-C5-C6	123.6
C5-C6-C7	122.9
C6-C7-C8	123.8
C7-C8-C9	122.3
C8-C9-C10	122.9
C9-C10-N11	120.7
C10-N11-O12	115.8
C10-N11-O13	119.2
O12-N11-O13	125.0

O=C(O)C/C=C/C=C/C=C\[N+](=O)[O-]

bond	length (Å)
O1=C2	1.202
C2-O3	1.347
C2-C4	1.507
C4-C5	1.491
C5=C6	1.340
C6-C7	1.445
C7=C8	1.350
C8-C9	1.442
C9=C10	1.343
C10-N11	1.445
N11=O12	1.225
N11-O13	1.227
O3-H14	0.966
C4-H15	1.095
C4-H16	1.089
C5-H17	1.083
C6-H18	1.085
C7-H19	1.086
C8-H20	1.078
C9-H21	1.085
C10-H22	1.076

angle	value (degrees)
O1-C2-O3	123.0
O1-C2-C4	125.8
O3-C2-C4	111.2
C2-C4-C5	112.4
C4-C5-C6	123.6
C5-C6-C7	122.8
C6-C7-C8	123.6
C7-C8-C9	120.3
C8-C9-C10	130.7
C9-C10-N11	125.4
C10-N11-O12	119.9
C10-N11-O13	115.5
O12-N11-O13	124.5

O=C(O)C/C=C/C=C\C=C\[N+](=O)[O-]

bond	length (Å)
O1=C2	1.201
C2-O3	1.347
C2-C4	1.508
C4-C5	1.491
C5=C6	1.340
C6-C7	1.448
C7=C8	1.351
C8-C9	1.443
C9=C10	1.336
C10-N11	1.449
N11=O12	1.226
N11-O13	1.223
O3-H14	0.966
C4-H15	1.089
C4-H16	1.094
C5-H17	1.083
C6-H18	1.083
C7-H19	1.083
C8-H20	1.082
C9-H21	1.081
C10-H22	1.077

angle	value (degrees)
O1-C2-O3	123.0
O1-C2-C4	125.9
O3-C2-C4	111.1
C2-C4-C5	112.4
C4-C5-C6	123.6
C5-C6-C7	122.1
C6-C7-C8	126.5
C7-C8-C9	124.6
C8-C9-C10	122.4
C9-C10-N11	120.5
C10-N11-O12	115.8
C10-N11-O13	119.2
O12-N11-O13	124.9

Oc1ccnc(Cl)c1

bond	length (Å)
O1-C2	1.352
C2:C3	1.393
C3:C4	1.382
C4:N5	1.342
N5:C6	1.316
C6-Cl7	1.733
C6:C8	1.391
C8:C2	1.387
O1-H9	0.960
C3-H10	1.079
C4-H11	1.081
C8-H12	1.080

angle	value (degrees)
O1-C2-C3	118.0
O1-C2-C8	122.9
C3-C2-C8	119.1
C2-C3-C4	117.9
C3-C4-N5	124.3
C4-N5-C6	116.0
N5-C6-Cl7	116.7
N5-C6-C8	125.6
Cl7-C6-C8	117.8
C6-C8-C2	117.1

NS(=O)(=O)c1nc(O)nc(Cl)n1

bond	length (Å)
N1-S2	1.615
S2=O3	1.420
S2=O4	1.420
S2-C5	1.803
C5:N6	1.322
N6:C7	1.332
C7-O8	1.319
C7:N9	1.333
N9:C10	1.317
C10-Cl11	1.710
C10:N12	1.335
N12:C5	1.325
N1-H13	1.010
N1-H14	1.009
O8-H15	0.965

angle	value (degrees)
N1-S2-O3	107.6
N1-S2-O4	107.6
N1-S2-C5	105.9
O3-S2-O4	123.1
O3-S2-C5	105.8
O4-S2-C5	105.6
S2-C5-N6	114.9
S2-C5-N12	117.7
N6-C5-N12	127.3
C5-N6-C7	113.3
N6-C7-O8	118.0
N6-C7-N9	126.1
O8-C7-N9	115.8
C7-N9-C10	113.5